Calculated enthalpies of homolysis (gas phase, 298.15 K, some bonds left out, from a machine-learned potential, ±2 kJ/mol)

CSCOC(=O)C(N)C#N

bond	radicals formed	enthalpy of homolysis (kJ/mol)
C-C	CSCO[C]=O + N#C[CH]N	308
C-S	C[S] + [CH2]OC(=O)C(N)C#N	308
C-H	CSCOC(=O)[C](N)C#N + [H]	313
C-S	[CH3] + N#CC(N)C(=O)OC[S]	313
C-N	CSCOC(=O)[CH]C#N + [NH2]	319
C-H	CS[CH]OC(=O)C(N)C#N + [H]	401
C-H	[CH2]SCOC(=O)C(N)C#N + [H]	402
C-C	CSCOC(=O)[CH]N + [C]#N	404
C-O	CSC[O] + N#CC(N)[C]=O	414
N-H	CSCOC(=O)C([NH])C#N + [H]	432

CSCOC(=O)C(N)C(=O)O

bond	radicals formed	enthalpy of homolysis (kJ/mol)
C-C	CSCO[C]=O + N[CH]C(=O)O	301
C-C	CSCOC(=O)[CH]N + O=[C]O	302
C-S	C[S] + [CH2]OC(=O)C(N)C(=O)O	308
C-S	[CH3] + NC(C(=O)O)C(=O)OC[S]	311
C-H	CSCOC(=O)[C](N)C(=O)O + [H]	321
C-N	CSCOC(=O)[CH]C(=O)O + [NH2]	334
C-O	[CH2]SC + NC(C([O])=O)C(=O)O	349
C-H	[CH2]SCOC(=O)C(N)C(=O)O + [H]	401
C-H	CS[CH]OC(=O)C(N)C(=O)O + [H]	404
C-O	CSC[O] + NC([C]=O)C(=O)O	412
N-H	CSCOC(=O)C([NH])C(=O)O + [H]	436
C-O	CSCOC(=O)C(N)[C]=O + [OH]	460
O-H	CSCOC(=O)C(N)C([O])=O + [H]	461

CSCOC(=O)C(N)C(F)(F)F

bond	radicals formed	enthalpy of homolysis (kJ/mol)
C-S	C[S] + [CH2]OC(=O)C(N)C(F)(F)F	306
C-S	[CH3] + NC(C(=O)OC[S])C(F)(F)F	312
C-C	CSCOC(=O)[CH]N + F[C](F)F	328
C-C	CSCO[C]=O + N[CH]C(F)(F)F	346
C-H	CSCOC(=O)[C](N)C(F)(F)F + [H]	346
C-O	[CH2]SC + NC(C([O])=O)C(F)(F)F	350
C-N	CSCOC(=O)[CH]C(F)(F)F + [NH2]	364
C-H	CS[CH]OC(=O)C(N)C(F)(F)F + [H]	399
C-H	[CH2]SCOC(=O)C(N)C(F)(F)F + [H]	400
C-O	CSC[O] + NC([C]=O)C(F)(F)F	412
N-H	CSCOC(=O)C([NH])C(F)(F)F + [H]	440
C-F	CSCOC(=O)C(N)[C](F)F + [F]	531

CSCOC(=O)C(N)C(N)=O

bond	radicals formed	enthalpy of homolysis (kJ/mol)
C-C	CSCOC(=O)[CH]N + N[C]=O	293
C-H	CSCOC(=O)[C](N)C(N)=O + [H]	301
C-S	C[S] + [CH2]OC(=O)C(N)C(N)=O	309
C-S	[CH3] + NC(=O)C(N)C(=O)OC[S]	313
C-C	CSCO[C]=O + N[CH]C(N)=O	319
C-N	CSCOC(=O)[CH]C(N)=O + [NH2]	334
C-O	[CH2]SC + NC(=O)C(N)C([O])=O	349
C-H	CS[CH]OC(=O)C(N)C(N)=O + [H]	401
C-H	[CH2]SCOC(=O)C(N)C(N)=O + [H]	407
C-O	CSC[O] + NC(=O)C(N)[C]=O	417
C-N	CSCOC(=O)C(N)[C]=O + [NH2]	428
N-H	CSCOC(=O)C([NH])C(N)=O + [H]	429
N-H	CSCOC(=O)C(N)C([NH])=O + [H]	487

CSCOC(=O)C(N)C1CC1

bond	radicals formed	enthalpy of homolysis (kJ/mol)
C-S	C[S] + [CH2]OC(=O)C(N)C1CC1	303
C-S	[CH3] + NC(C(=O)OC[S])C1CC1	309
C-N	CSCOC(=O)[CH]C1CC1 + [NH2]	325
C-H	CSCOC(=O)[C](N)C1CC1 + [H]	331
C-C	CSCOC(=O)[CH]N + [CH]1CC1	336
C-C	CSCO[C]=O + N[CH]C1CC1	358
C-H	[CH2]SCOC(=O)C(N)C1CC1 + [H]	397
C-H	CS[CH]OC(=O)C(N)C1CC1 + [H]	398
C-O	CSC[O] + NC([C]=O)C1CC1	407
N-H	CSCOC(=O)C([NH])C1CC1 + [H]	428
C-H	CSCOC(=O)C(N)[C]1CC1 + [H]	451
C-H	CSCOC(=O)C(N)C1[CH]C1 + [H]	456

CSCOC(=O)C(N)CO

bond	radicals formed	enthalpy of homolysis (kJ/mol)
C-C	CSCOC(=O)[CH]N + [CH2]O	298
C-S	C[S] + [CH2]OC(=O)C(N)CO	306
C-S	[CH3] + NC(CO)C(=O)OC[S]	311
C-H	CSCOC(=O)[C](N)CO + [H]	345
C-N	CSCOC(=O)[CH]CO + [NH2]	351
C-C	CSCO[C]=O + N[CH]CO	370
C-H	CSCOC(=O)C(N)[CH]O + [H]	399
C-H	[CH2]SCOC(=O)C(N)CO + [H]	405
C-H	CS[CH]OC(=O)C(N)CO + [H]	405
C-O	[CH2]C(N)C(=O)OCSC + [OH]	409
C-O	CSC[O] + NC([C]=O)CO	411
N-H	CSCOC(=O)C([NH])CO + [H]	428
O-H	CSCOC(=O)C(N)C[O] + [H]	456